## Computed conformers of CC(=O)C/C=C\C=C/c1ccc(C)cc1 (gas phase, atoms numbered as in the SMILES, hydrogens last, from a machine-learned potential, ±0.4 kJ/mol)

{"conformer": "1", "shape": "C1-C2-C4-C5 -82°; C2-C4-C5-C6 100°; C5-C6-C7-C8 -168°; C7-C8-C9-C10 36°", "energy_above_the_lowest_kj_per_mol": 0.0}
{"conformer": "2", "shape": "C1-C2-C4-C5 82°; C2-C4-C5-C6 -102°; C5-C6-C7-C8 170°; C7-C8-C9-C10 145°", "energy_above_the_lowest_kj_per_mol": 0.0}
{"conformer": "3", "shape": "C1-C2-C4-C5 162°; C2-C4-C5-C6 -121°; C5-C6-C7-C8 54°; C7-C8-C9-C10 26°", "energy_above_the_lowest_kj_per_mol": 0.1}
{"conformer": "4", "shape": "C1-C2-C4-C5 -65°; C2-C4-C5-C6 -80°; C5-C6-C7-C8 -175°; C7-C8-C9-C10 -142°", "energy_above_the_lowest_kj_per_mol": 1.7}
{"conformer": "5", "shape": "C1-C2-C4-C5 170°; C2-C4-C5-C6 -149°; C5-C6-C7-C8 171°; C7-C8-C9-C10 145°", "energy_above_the_lowest_kj_per_mol": 2.5}